Conformers (calculated, gas phase, atoms numbered as in the SMILES, hydrogens last, ±0.1 kcal/mol)

NC[C@@H]1C[C@H](Br)C[C@@H]2OCC[C@@H]12

{"conformer": "1", "shape": "H13-N1-C2-C3 -167°; N1-C2-C3-C4 -62°; C2 on C3 equatorial; Br6 on C5 equatorial; O9 on C8 equatorial; C11 on C12 equatorial", "energy_above_the_lowest_kcal_per_mol": 0.00}
{"conformer": "2", "shape": "H13-N1-C2-C3 -77°; N1-C2-C3-C4 63°; C2 on C3 equatorial; Br6 on C5 equatorial; O9 on C8 equatorial; C11 on C12 equatorial", "energy_above_the_lowest_kcal_per_mol": 0.10}
{"conformer": "3", "shape": "H13-N1-C2-C3 68°; N1-C2-C3-C4 -171°; C2 on C3 equatorial; Br6 on C5 equatorial; O9 on C8 equatorial; C11 on C12 equatorial", "energy_above_the_lowest_kcal_per_mol": 0.47}

ClC[C@@H](Cl)c1ccccc1

{"conformer": "1", "shape": "Cl1-C2-C3-Cl4 173°; C2-C3-C5-C6 -63°", "energy_above_the_lowest_kcal_per_mol": 0.00}
{"conformer": "2", "shape": "Cl1-C2-C3-Cl4 64°; C2-C3-C5-C6 -70°", "energy_above_the_lowest_kcal_per_mol": 0.84}
{"conformer": "3", "shape": "Cl1-C2-C3-Cl4 -66°; C2-C3-C5-C6 90°", "energy_above_the_lowest_kcal_per_mol": 1.73}
{"conformer": "4", "shape": "Cl1-C2-C3-Cl4 -63°; C2-C3-C5-C6 9°", "energy_above_the_lowest_kcal_per_mol": 3.31}

18
ClC[C@@H](Cl)c1ccccc1 conformer 1, 0.00 kcal/mol
Cl 0.1774 -1.8740 -2.4361
C 1.1891 -2.0302 -0.9773
C 0.3800 -1.6661 0.2542
Cl 1.4265 -2.0507 1.6696
C -0.0676 -0.2343 0.2916
C 0.8584 0.8070 0.3458
C 0.4274 2.1262 0.3407
C -0.9331 2.4173 0.2806
C -1.8588 1.3836 0.2280
C -1.4253 0.0612 0.2345
H 1.5257 -3.0599 -0.9228
H 2.0413 -1.3672 -1.0940
H -0.4785 -2.3278 0.3337
H 1.9156 0.5846 0.4113
H 1.1507 2.9276 0.3884
H -1.2669 3.4450 0.2800
H -2.9158 1.6023 0.1822
H -2.1460 -0.7447 0.1897

18
ClC[C@@H](Cl)c1ccccc1 conformer 2, 0.84 kcal/mol
Cl -2.5640 0.2193 -3.2395
C -1.6702 0.5071 -1.7302
C -0.4552 -0.3917 -1.5997
Cl 0.7269 -0.0122 -2.8910
C 0.1622 -0.2365 -0.2368
C 0.8161 0.9400 0.1295
C 1.3296 1.0839 1.4113
C 1.1953 0.0548 2.3394
C 0.5466 -1.1195 1.9789
C 0.0314 -1.2633 0.6941
H -1.3791 1.5536 -1.7107
H -2.3519 0.3029 -0.9084
H -0.7484 -1.4260 -1.7628
H 0.9427 1.7311 -0.5973
H 1.8402 1.9961 1.6849
H 1.6013 0.1667 3.3345
H 0.4452 -1.9253 2.6917
H -0.4684 -2.1811 0.4121

18
ClC[C@@H](Cl)c1ccccc1 conformer 3, 1.73 kcal/mol
Cl 0.7649 2.5982 -1.4934
C 0.7523 0.9773 -2.2192
C 1.1866 -0.1189 -1.2590
Cl 2.9083 0.0997 -0.8286
C 0.3037 -0.2497 -0.0473
C -0.7935 -1.1060 -0.1236
C -1.6747 -1.2229 0.9454
C -1.4611 -0.4842 2.1029
C -0.3651 0.3683 2.1846
C 0.5147 0.4869 1.1156
H 1.4129 1.0066 -3.0801
H -0.2683 0.7798 -2.5393
H 1.1514 -1.0505 -1.8232
H -0.9556 -1.6928 -1.0195
H -2.5171 -1.8964 0.8764
H -2.1391 -0.5779 2.9393
H -0.1906 0.9403 3.0849
H 1.3704 1.1421 1.1842

18
ClC[C@@H](Cl)c1ccccc1 conformer 4, 3.31 kcal/mol
Cl -2.2953 2.2938 -0.3010
C -0.8835 2.0466 -1.3531
C 0.3457 1.5493 -0.6216
Cl 0.8615 2.7887 0.5720
C 0.2569 0.1815 0.0121
C -0.8237 -0.6671 -0.2158
C -0.8340 -1.9542 0.3159
C 0.2335 -2.4064 1.0784
C 1.3161 -1.5632 1.3108
C 1.3267 -0.2809 0.7819
H -1.1690 1.3331 -2.1226
H -0.6662 3.0042 -1.8145
H 1.1504 1.5397 -1.3587
H -1.6740 -0.3345 -0.7918
H -1.6834 -2.5972 0.1346
H 0.2229 -3.4048 1.4919
H 2.1514 -1.9036 1.9060
H 2.1640 0.3749 0.9755

COC(=O)c1cc(OC(C)=O)ccc1S

{"conformer": "1", "shape": "C1-O2-C3-O4 0°; O2-C3-C5-C6 0°; C6-C7-O8-C9 -123°; C7-O8-C9-C10 179°; C13-C14-S15-H25 180°", "energy_above_the_lowest_kcal_per_mol": 0.00}
{"conformer": "2", "shape": "C1-O2-C3-O4 -1°; O2-C3-C5-C6 -4°; C6-C7-O8-C9 -62°; C7-O8-C9-C10 179°; C13-C14-S15-H25 -178°", "energy_above_the_lowest_kcal_per_mol": 0.15}
{"conformer": "3", "shape": "C1-O2-C3-O4 -1°; O2-C3-C5-C6 161°; C6-C7-O8-C9 127°; C7-O8-C9-C10 -180°; C13-C14-S15-H25 -171°", "energy_above_the_lowest_kcal_per_mol": 2.89}
{"conformer": "4", "shape": "C1-O2-C3-O4 -1°; O2-C3-C5-C6 151°; C6-C7-O8-C9 -62°; C7-O8-C9-C10 178°; C13-C14-S15-H25 -165°", "energy_above_the_lowest_kcal_per_mol": 3.04}

C[C@@]1(Oc2cnsc2)CN[C@@H](N)[C@@H]1CC(F)(F)F

{"conformer": "1", "shape": "C1-C2-O3-C4 58°; C2-O3-C4-C5 -91°; N10-C11-N12-H28 -59°; C11-C13-C14-C15 77°; C13-C14-C15-F16 62°", "energy_above_the_lowest_kcal_per_mol": 0.00}
{"conformer": "2", "shape": "C1-C2-O3-C4 75°; C2-O3-C4-C5 90°; N10-C11-N12-H28 -160°; C11-C13-C14-C15 68°; C13-C14-C15-F16 52°", "energy_above_the_lowest_kcal_per_mol": 1.09}
{"conformer": "3", "shape": "C1-C2-O3-C4 63°; C2-O3-C4-C5 98°; N10-C11-N12-H28 58°; C11-C13-C14-C15 71°; C13-C14-C15-F16 55°", "energy_above_the_lowest_kcal_per_mol": 1.61}
{"conformer": "4", "shape": "C1-C2-O3-C4 48°; C2-O3-C4-C5 -104°; N10-C11-N12-H28 61°; C11-C13-C14-C15 158°; C13-C14-C15-F16 -57°", "energy_above_the_lowest_kcal_per_mol": 1.71}